Spider cut from calcium oxide, Ca33O33, computed:

Root-mean-square spreads of the atoms along three axes (Å): as cut 4.2 × 3.9 × 2.0, relaxed 3.6 × 2.8 × 1.9

Energy released: 78.9 eV, ±2%


Stick-man cut from copper, Cu58:

Root-mean-square spreads of the atoms along three axes (Å): as cut 5.1 × 3.2 × 1.2, relaxed 3.2 × 2.5 × 1.7

Energy released: 22.4 eV, error not measured


Windmill cut from silicon, H34Si22, heated, 1.5 ps at each temperature:

temperature (K): 300, 700, 1100, 1600, 2200
bonds left from before heating: 100%, 100%, 100%, 100%, 100%
pieces: 1, 1, 1, 1, 1
outcome: holds its shape, holds its shape, holds its shape, holds its shape, holds its shape

Relaxed (Å):
Si (-1.31, -1.40, -9.19); Si (-1.43, -1.22, -4.12); Si (-1.28, -1.43, 1.15); Si (0.08, -2.74, -7.88); Si (-0.14, -2.64, -2.79); Si (0.53, -2.67, 1.98); Si (-0.01, -0.05, -10.57); Si (0.05, 0.10, -5.36); Si (-0.14, 0.11, -0.19); Si (1.42, -1.33, -6.60); Si (1.23, -1.33, -1.42); Si (1.38, -1.32, 3.70); Si (1.39, 1.30, -9.29); Si (1.43, 1.40, -4.00); Si (1.25, 1.47, 1.11); Si (2.18, -2.61, 0.30); Si (2.78, -0.02, -7.97); Si (2.71, -0.05, -2.69); Si (2.66, 0.20, 2.48); Si (2.80, 2.73, -5.34); Si (3.90, -1.32, 1.21); Si (4.15, 1.34, -6.65); H (-2.23, -2.24, -10.00); H (-2.13, -0.54, -8.30); H (-2.30, -1.98, -5.04); H (-2.28, -0.38, -3.24); H (-2.18, -2.25, 0.30); H (-2.06, -0.82, 2.24); H (0.92, -3.58, -8.76); H (-0.72, -3.62, -6.99); H (0.69, -3.51, -3.66); H (-0.99, -3.50, -1.95); H (0.17, -4.04, 2.42); H (0.84, -0.93, -11.42); H (-0.86, 0.77, -11.46); H (-0.70, 0.97, -6.30); H (-1.03, 0.94, -1.04); H (2.25, -2.11, -5.64); H (0.29, -0.69, 4.48); H (2.25, -2.09, 4.62); H (0.56, 2.15, -8.40); H (2.20, 2.19, -10.15); H (0.62, 2.24, -3.08); H (0.44, 2.37, 1.96); H (2.07, 2.31, 0.20); H (2.60, -3.95, -0.17); H (3.60, -0.89, -8.85); H (3.59, 0.72, -1.79); H (3.56, -0.91, -3.56); H (3.49, 1.09, 3.32); H (3.64, 3.61, -4.50); H (1.97, 3.57, -6.23); H (4.75, -2.13, 2.12); H (4.76, -0.70, 0.17); H (4.99, 0.50, -5.76); H (5.04, 2.15, -7.51)